Computed conformers (gas phase, atoms numbered as in the SMILES, hydrogens last, from a machine-learned potential, ±0.1 kcal/mol)

C[Si](C)(C)[C@H](O)COC(F)(F)F

conformer: shape | energy above the lowest (kcal/mol)
- 1: C1-Si2-C5-O6 -179°; Si2-C5-O6-H23 -180°; Si2-C5-C7-O8 -179°; C5-C7-O8-C9 -174°; C7-O8-C9-F10 -180° | 0.00
- 2: C1-Si2-C5-O6 165°; Si2-C5-O6-H23 -61°; Si2-C5-C7-O8 56°; C5-C7-O8-C9 -179°; C7-O8-C9-F10 -60° | 0.76
- 3: C1-Si2-C5-O6 -177°; Si2-C5-O6-H23 -179°; Si2-C5-C7-O8 179°; C5-C7-O8-C9 107°; C7-O8-C9-F10 -56° | 0.88
- 4: C1-Si2-C5-O6 -55°; Si2-C5-O6-H23 169°; Si2-C5-C7-O8 -161°; C5-C7-O8-C9 -84°; C7-O8-C9-F10 -165° | 2.38
- 5: C1-Si2-C5-O6 -173°; Si2-C5-O6-H23 72°; Si2-C5-C7-O8 -168°; C5-C7-O8-C9 -174°; C7-O8-C9-F10 -59° | 3.02

C=COC/C=C/Br

- 1: C1-C2-O3-C4 0°; C2-O3-C4-C5 180°; O3-C4-C5-C6 0° | 0.00
- 2: C1-C2-O3-C4 -1°; C2-O3-C4-C5 -178°; O3-C4-C5-C6 -123° | 0.26
- 3: C1-C2-O3-C4 7°; C2-O3-C4-C5 -82°; O3-C4-C5-C6 -3° | 0.83
- 4: C1-C2-O3-C4 0°; C2-O3-C4-C5 -78°; O3-C4-C5-C6 132° | 1.03
- 5: C1-C2-O3-C4 1°; C2-O3-C4-C5 -79°; O3-C4-C5-C6 -119° | 1.17

C=COC/C=C\Br

- 1: C1-C2-O3-C4 0°; C2-O3-C4-C5 179°; O3-C4-C5-C6 178° | 0.00
- 2: C1-C2-O3-C4 0°; C2-O3-C4-C5 -76°; O3-C4-C5-C6 141° | 0.16
- 3: C1-C2-O3-C4 171°; C2-O3-C4-C5 -72°; O3-C4-C5-C6 122° | 1.89
- 4: C1-C2-O3-C4 166°; C2-O3-C4-C5 176°; O3-C4-C5-C6 171° | 2.51

CS(=O)(=O)[C@H](CO)C[SiH3]

- 1: C1-S2-C5-C6 174°; S2-C5-C6-O7 -78°; C5-C6-O7-H16 62°; S2-C5-C8-Si9 177°; hydrogen bond O7-H···O4 2.11 Å | 0.00
- 2: C1-S2-C5-C6 72°; S2-C5-C6-O7 70°; C5-C6-O7-H16 -55°; S2-C5-C8-Si9 -157°; hydrogen bond O7-H···O4 1.99 Å | 0.22
- 3: C1-S2-C5-C6 -72°; S2-C5-C6-O7 -72°; C5-C6-O7-H16 57°; S2-C5-C8-Si9 -67°; hydrogen bond O7-H···O3 2.02 Å | 0.63
- 4: C1-S2-C5-C6 -168°; S2-C5-C6-O7 76°; C5-C6-O7-H16 -61°; S2-C5-C8-Si9 57°; hydrogen bond O7-H···O3 2.07 Å | 0.72
- 5: C1-S2-C5-C6 74°; S2-C5-C6-O7 -76°; C5-C6-O7-H16 179°; S2-C5-C8-Si9 -166° | 0.93

C=CCc1ccc(NC(C)=O)c(/C(=N/c2nnon2)P(C)C)c1

- 1: C1-C2-C3-C4 -117°; C2-C3-C4-C5 -135°; C6-C7-N8-C9 -18°; C7-N8-C9-C10 178°; C7-C12-C13-N14 38°; hydrogen bond N8-H···N14 1.96 Å | 0.00
- 2: C1-C2-C3-C4 -118°; C2-C3-C4-C5 -124°; C6-C7-N8-C9 -20°; C7-N8-C9-C10 178°; C7-C12-C13-N14 39°; hydrogen bond N8-H···N14 1.97 Å | 0.03
- 3: C1-C2-C3-C4 115°; C2-C3-C4-C5 127°; C6-C7-N8-C9 -21°; C7-N8-C9-C10 178°; C7-C12-C13-N14 39°; hydrogen bond N8-H···N14 1.97 Å | 0.98
- 4: C1-C2-C3-C4 120°; C2-C3-C4-C5 142°; C6-C7-N8-C9 47°; C7-N8-C9-C10 174°; C7-C12-C13-N14 -131° | 2.00
- 5: C1-C2-C3-C4 -120°; C2-C3-C4-C5 61°; C6-C7-N8-C9 -24°; C7-N8-C9-C10 -177°; C7-C12-C13-N14 43°; hydrogen bond N8-H···N14 2.01 Å | 2.01

C=CCc1ccc(NC(C)=O)c(/C(=N\c2nnon2)P(C)C)c1

- 1: C1-C2-C3-C4 -117°; C2-C3-C4-C5 -121°; C6-C7-N8-C9 51°; C7-N8-C9-C10 -177°; C7-C12-C13-N14 -83°; hydrogen bond N8-H···N19 2.14 Å | 0.00
- 2: C1-C2-C3-C4 120°; C2-C3-C4-C5 -55°; C6-C7-N8-C9 15°; C7-N8-C9-C10 174°; C7-C12-C13-N14 59° | 0.20
- 3: C1-C2-C3-C4 -119°; C2-C3-C4-C5 59°; C6-C7-N8-C9 13°; C7-N8-C9-C10 176°; C7-C12-C13-N14 59° | 0.22
- 4: C1-C2-C3-C4 -119°; C2-C3-C4-C5 54°; C6-C7-N8-C9 13°; C7-N8-C9-C10 175°; C7-C12-C13-N14 59° | 0.23
- 5: C1-C2-C3-C4 119°; C2-C3-C4-C5 -54°; C6-C7-N8-C9 48°; C7-N8-C9-C10 173°; C7-C12-C13-N14 -129° | 0.95